Computed binding of pairs of molecules (isolated molecules, best geometry found, against the relaxed molecules far apart, machine-learned potential, ±0.1 kcal/mol)

| pair | binding energy (kcal/mol) |
| --- | --- |
| CNC (dimethylamine) with [H][H] (hydrogen) | 1.3 |

12
CNC and [H][H], binding energy 1.3 kcal/mol
C 1.2175 0.3185 -0.3085
N -0.2143 0.5257 -0.4388
C -0.8891 0.4297 0.8441
H 1.7028 0.4731 -1.2697
H 1.4006 -0.7116 -0.0020
H 1.6883 0.9767 0.4337
H -0.3874 1.4353 -0.8427
H -1.9463 0.6558 0.7239
H -0.4704 1.0973 1.6086
H -0.8045 -0.5923 1.2139
H -0.6444 -2.6744 -0.9417
H -0.6528 -1.9336 -1.0207